**Bonds broken and formed (computed, gas phase, 298.15 K, bond dissociation enthalpies in kJ/mol, ±2 kJ/mol)**

O=C(O)CC1=CCC1 + hydrogen chloride, Cl → ClC1=CCC1 + acetic acid, CC(=O)O; broken C-C in O=C(O)CC1=CCC1 416, Cl-H in hydrogen chloride, Cl 431; formed C-Cl in ClC1=CCC1 413, C-H in acetic acid, CC(=O)O 413; ΔH 847 - 826 = 21 kJ/mol